Computed proton affinity by substituent (isolated molecules, 298.15 K, machine-learned potential, ±2 kJ/mol)

substituent	molecule	product	proton affinity (kJ/mol)
bromo	CS(=O)NC(=S)NBr	CS(=O)NC(=[SH+])NBr	877.3
ethynyl	C#CNC(=S)NS(C)=O	C#CNC(=[SH+])NS(C)=O	877.6
H	CS(=O)NC(N)=S	CS(=O)NC(N)=[SH+]	892.4
hydroxymethyl	CS(=O)NC(=S)NCO	CS(=O)NC(=[SH+])NCO	897.3
2-thienyl	CS(=O)NC(=S)Nc1cccs1	CS(=O)NC(=[SH+])Nc1cccs1	907.7
isopropenyl	C=C(C)NC(=S)NS(C)=O	C=C(C)NC(=[SH+])NS(C)=O	909.6
4-methoxyphenyl	COc1ccc(NC(=S)NS(C)=O)cc1	COc1ccc(NC(=[SH+])NS(C)=O)cc1	932.3